Deprotonation enthalpies, computed (gas phase, 298.15 K, from a machine-learned potential, ±0.02 eV)

C=C(C)C(CC=O)(OC)OC:

ion formed: atom, deprotonation enthalpy (eV)
C=C(C)C([CH-]C=O)(OC)OC: C, 15.472

CSc1ccoc1CN:

CSc1ccoc1C[NH-]: N, 16.701

Nc1nnn[nH]1:

Nc1nnn[n-]1: N, 14.405
[NH-]c1nnn[nH]1: N, 15.041

C#CC(=CC=C)C(=O)C1CCC1:

C#CC(=CC=C)C(=O)[C-]1CCC1: C, 15.601
[C-]#CC(=CC=C)C(=O)C1CCC1: C, 15.706

CCS(=O)(=O)NCC(C)=O:

CCS(=O)(=O)[N-]CC(C)=O: N, 14.717
CCS(=O)(=O)N[CH-]C(C)=O: C, 14.898
[CH2-]C(=O)CNS(=O)(=O)CC: C, 15.033
C[CH-]S(=O)(=O)NCC(C)=O: C, 15.837

C#CCOCCN:

[C-]#CCOCCN: C, 16.079
C#CCOCC[NH-]: N, 16.931

C#CC=COP(=O)(O)O:

C#CC=COP(=O)([O-])O: O, 13.767
[C-]#CC=COP(=O)(O)O: C, 15.273

C#CCC(C=C)CC(C#N)C=C:

C#CCC(C=C)C[C-](C#N)C=C: C, 15.205
[C-]#CCC(C=C)CC(C#N)C=C: C, 16.060

O=CC(O)C(O)c1ccncc1:

O=CC(O)C([O-])c1ccncc1: O, 14.855
O=CC([O-])C(O)c1ccncc1: O, 14.882
O=C[C-](O)C(O)c1ccncc1: C, 15.015